## Enthalpies of isomers, computed (gas phase, 298.15 K, from a machine-learned potential, ±0.2 kcal/mol)

### C6H7F3O3

{"isomer": "COCOC(=O)/C=C/C(F)(F)F", "relative_enthalpy_kcal_per_mol": 0.0}
{"isomer": "COCOC(=O)/C=C\\C(F)(F)F", "relative_enthalpy_kcal_per_mol": 5.0}

### C8H12N2O3S

{"isomer": "C[S@](=O)CNC(=O)[C@H](N)c1ccco1", "relative_enthalpy_kcal_per_mol": 0.0}
{"isomer": "C[S@](=O)CNC(=O)[C@@H](N)c1ccco1", "relative_enthalpy_kcal_per_mol": 0.2}

### C16H30BrN2O2P

{"isomer": "CC[C@H]1CCCC[C@]1(Br)[C@@H](NCO[C@@H]1CO[C@H]2N[C@@H]12)P(C)C", "relative_enthalpy_kcal_per_mol": 0.0}
{"isomer": "CC[C@H]1CCCC[C@]1(Br)[C@H](NCO[C@@H]1CO[C@@H]2N[C@H]12)P(C)C", "relative_enthalpy_kcal_per_mol": 1.3}